Isomers, computed (isolated molecules, 298.15 K, from a machine-learned potential, ±0.01 eV):

C13H13F3OS:

isomer: relative enthalpy (eV)
- C=C[C@@H](S/C=C/CO)c1ccc(C(F)(F)F)cc1: 0.030
- C=C[C@@H](S/C=C\CO)c1ccc(C(F)(F)F)cc1: 0.000

C8H12O:

- C=C/C=C(\OC)C1CC1: 0.058
- C=C/C=C(/OC)C1CC1: 0.000